**Reaction thermochemistry, computed (gas phase, 298.15 K, from a machine-learned potential, ±0.03 eV)**

reaction: heat of reaction (eV)
- ON1CCOC(F)C1 + ClCl -> ON1CCOC(F)(Cl)C1 + Cl: -1.437
- ON1CCOC(F)C1 + ClCl -> ON1CC(F)OC(Cl)C1 + Cl: -1.366